## Enthalpies of isomers of C10H20O, calculated (gas phase, 298.15 K, ±0.9 kJ/mol)

isomer: relative enthalpy (kJ/mol)
CC[C@@H]1CC[C@@H](CC)[C@@H](O)C1: 1.6
CC[C@@H]1CC[C@H](CC)[C@@H](O)C1: 8.8
CC[C@@H]1CC[C@@H](CC)[C@H](O)C1: 0.0